Conformers, computed (isolated molecules, atoms numbered as in the SMILES, hydrogens last, ±0.4 kJ/mol):

**C[C@H]1CN(CCC[C@H]2CCCCSCC2)[C@H]2CCS[C@H]12**

| conformer | shape | relative energy (kJ/mol) |
| --- | --- | --- |
| 1 | C3-N4-C5-C6 68°; N4-C5-C6-C7 179°; C5-C6-C7-C8 180°; C6-C7-C8-C9 63° | 0.0 |
| 2 | C3-N4-C5-C6 174°; N4-C5-C6-C7 -169°; C5-C6-C7-C8 -177°; C6-C7-C8-C9 63° | 3.7 |
| 3 | C3-N4-C5-C6 70°; N4-C5-C6-C7 79°; C5-C6-C7-C8 -59°; C6-C7-C8-C9 168° | 4.1 |
| 4 | C3-N4-C5-C6 171°; N4-C5-C6-C7 -170°; C5-C6-C7-C8 -174°; C6-C7-C8-C9 173° | 6.1 |
| 5 | C3-N4-C5-C6 64°; N4-C5-C6-C7 55°; C5-C6-C7-C8 63°; C6-C7-C8-C9 145° | 6.7 |

**C[C@H]1CN(CCC[C@H]2CCCCSCC2)[C@H]2CCS[C@@H]12**

| conformer | shape | relative energy (kJ/mol) |
| --- | --- | --- |
| 1 | C3-N4-C5-C6 167°; N4-C5-C6-C7 -63°; C5-C6-C7-C8 178°; C6-C7-C8-C9 163° | 0.0 |
| 2 | C3-N4-C5-C6 70°; N4-C5-C6-C7 179°; C5-C6-C7-C8 -180°; C6-C7-C8-C9 162° | 3.8 |
| 3 | C3-N4-C5-C6 65°; N4-C5-C6-C7 58°; C5-C6-C7-C8 178°; C6-C7-C8-C9 -68° | 11.8 |
| 4 | C3-N4-C5-C6 69°; N4-C5-C6-C7 91°; C5-C6-C7-C8 -81°; C6-C7-C8-C9 75° | 12.1 |
| 5 | C3-N4-C5-C6 -59°; N4-C5-C6-C7 -59°; C5-C6-C7-C8 -59°; C6-C7-C8-C9 169° | 13.7 |

**C[C@H]1CN(CCC[C@H]2CCCCSCC2)[C@@H]2CCS[C@@H]12**

| conformer | shape | relative energy (kJ/mol) |
| --- | --- | --- |
| 1 | C3-N4-C5-C6 -67°; N4-C5-C6-C7 -57°; C5-C6-C7-C8 179°; C6-C7-C8-C9 59° | 0.0 |
| 2 | C3-N4-C5-C6 -68°; N4-C5-C6-C7 -177°; C5-C6-C7-C8 -178°; C6-C7-C8-C9 -69° | 2.6 |
| 3 | C3-N4-C5-C6 -164°; N4-C5-C6-C7 174°; C5-C6-C7-C8 178°; C6-C7-C8-C9 160° | 3.3 |
| 4 | C3-N4-C5-C6 -163°; N4-C5-C6-C7 177°; C5-C6-C7-C8 -71°; C6-C7-C8-C9 163° | 6.0 |
| 5 | C3-N4-C5-C6 -78°; N4-C5-C6-C7 75°; C5-C6-C7-C8 166°; C6-C7-C8-C9 59° | 8.1 |

**C[C@H]1CN(CCO)CN1C=O**

| conformer | shape | relative energy (kJ/mol) |
| --- | --- | --- |
| 1 | C3-N4-C5-C6 -168°; N4-C5-C6-O7 56°; C5-C6-O7-H22 -38°; C8-N9-C10-O11 -165°; hydrogen bond O7-H···N4 2.26 Å | 0.0 |
| 2 | C3-N4-C5-C6 164°; N4-C5-C6-O7 -56°; C5-C6-O7-H22 41°; C8-N9-C10-O11 -163°; hydrogen bond O7-H···N4 2.25 Å | 0.5 |
| 3 | C3-N4-C5-C6 74°; N4-C5-C6-O7 55°; C5-C6-O7-H22 -38°; C8-N9-C10-O11 -174°; hydrogen bond O7-H···N4 2.25 Å | 1.9 |
| 4 | C3-N4-C5-C6 169°; N4-C5-C6-O7 -56°; C5-C6-O7-H22 38°; C8-N9-C10-O11 -174°; hydrogen bond O7-H···N4 2.26 Å | 2.1 |
| 5 | C3-N4-C5-C6 -158°; N4-C5-C6-O7 56°; C5-C6-O7-H22 -43°; C8-N9-C10-O11 -168°; hydrogen bond O7-H···N4 2.26 Å | 8.1 |